## Conformers, computed (isolated molecules, atoms numbered as in the SMILES, hydrogens last, ±0.4 kJ/mol)

### c1csc([C@H]2C=C[C@@H](c3cccs3)C=C2)c1

conformer,shape,ΔE (kJ/mol)
1,S3-C4-C5-C6 -58°; C7-C8-C9-C10 -118°,0.0
2,S3-C4-C5-C6 -63°; C7-C8-C9-C10 62°,1.7
3,S3-C4-C5-C6 147°; C7-C8-C9-C10 89°,3.1

### c1csc([C@H]2C=C[C@H](c3ccncc3)C=C2)c1

conformer,shape,ΔE (kJ/mol)
1,S3-C4-C5-C6 -63°; C7-C8-C9-C10 118°,0.0
2,S3-C4-C5-C6 118°; C7-C8-C9-C10 118°,2.5

### C=C(C)[C@H]1C=C[C@H](C#CC)C=C1

conformer,shape,ΔE (kJ/mol)
1,C1-C2-C4-C5 117°,0.0
2,C1-C2-C4-C5 -62°,9.5

### C=C(C)[C@H]1C=C[C@@H](C#N)C=C1

conformer,shape,ΔE (kJ/mol)
1,C1-C2-C4-C5 117°,0.0
2,C1-C2-C4-C5 -63°,8.8

### C=C(C)[C@H]1C=C[C@H](C#N)C=C1

conformer,shape,ΔE (kJ/mol)
1,C1-C2-C4-C5 118°,0.0
2,C1-C2-C4-C5 -24°,4.0

### C=C(C)[C@H]1C=C[C@@H](C(=O)OC)C=C1

conformer,shape,ΔE (kJ/mol)
1,C1-C2-C4-C5 121°; C6-C7-C8-O9 109°; C7-C8-O10-C11 178°,0.0
2,C1-C2-C4-C5 -98°; C6-C7-C8-O9 111°; C7-C8-O10-C11 178°,5.9
3,C1-C2-C4-C5 -24°; C6-C7-C8-O9 -44°; C7-C8-O10-C11 179°,9.0